Calculated proton affinities of COC(CCN)C(=O)O (gas phase, 298.15 K, from a machine-learned potential, ±2 kJ/mol)

{"ion_formed": "COC(CC[NH3+])C(=O)O", "atom": "N", "proton_affinity_kj_per_mol": 967.8}